Bond dissociation enthalpy by substituent, calculated (gas phase, 298.15 K, ±2 kJ/mol):

substituent	molecule	product	bond dissociation enthalpy (kJ/mol)
H	C=CC(C=O)OC(C)=O	[CH]=C + CC(=O)O[CH]C=O	374.4
2-hydroxyethyl	C=CC(C=O)OC(=O)CCCO	[CH]=C + O=C[CH]OC(=O)CCCO	376.1
4-aminophenyl	C=CC(C=O)OC(=O)Cc1ccc(N)cc1	[CH]=C + Nc1ccc(CC(=O)O[CH]C=O)cc1	373.0
propynyl	C=CC(C=O)OC(=O)CC#CC	[CH]=C + CC#CCC(=O)O[CH]C=O	374.9
propargyl	C#CCCC(=O)OC(C=C)C=O	C#CCCC(=O)O[CH]C=O + [CH]=C	377.4
hydroxymethyl	C=CC(C=O)OC(=O)CCO	[CH]=C + O=C[CH]OC(=O)CCO	380.9

substituent	molecule	product	bond dissociation enthalpy (kJ/mol)
acetoxy	CC(=O)OC1CN(O)CCO1	CC(=O)OC1CN(O)C[CH]O1 + [H]	405.3
methoxycarbonyl	COC(=O)C1CN(O)CCO1	COC(=O)C1CN(O)C[CH]O1 + [H]	407.6
methoxy	COC1CN(O)CCO1	COC1CN(O)C[CH]O1 + [H]	407.2
H	ON1CCOCC1	ON1C[CH]OCC1 + [H]	405.9
methylsulfonyl	CS(=O)(=O)C1CN(O)CCO1	CS(=O)(=O)C1CN(O)C[CH]O1 + [H]	409.5
tert-butyl	CC(C)(C)C1CN(O)CCO1	CC(C)(C)C1CN(O)C[CH]O1 + [H]	399.2
isopropyl	CC(C)C1CN(O)CCO1	CC(C)C1CN(O)C[CH]O1 + [H]	414.1
carbamoyl	NC(=O)C1CN(O)CCO1	NC(=O)C1CN(O)C[CH]O1 + [H]	409.3
trifluoromethyl	ON1CCOC(C(F)(F)F)C1	ON1C[CH]OC(C(F)(F)F)C1 + [H]	406.2
hydroxy	OC1CN(O)CCO1	OC1CN(O)C[CH]O1 + [H]	404.3
methylthio	CSC1CN(O)CCO1	CSC1CN(O)C[CH]O1 + [H]	409.6
acetamido	CC(=O)NC1CN(O)CCO1	CC(=O)NC1CN(O)C[CH]O1 + [H]	407.2
phenyl	ON1CCOC(c2ccccc2)C1	ON1C[CH]OC(c2ccccc2)C1 + [H]	406.7
mercapto	ON1CCOC(S)C1	ON1C[CH]OC(S)C1 + [H]	408.0
vinyl	C=CC1CN(O)CCO1	C=CC1CN(O)C[CH]O1 + [H]	406.7
aminomethyl	NCC1CN(O)CCO1	NCC1CN(O)C[CH]O1 + [H]	406.6
fluoro	ON1CCOC(F)C1	ON1C[CH]OC(F)C1 + [H]	403.6
cyano	N#CC1CN(O)CCO1	N#CC1CN(O)C[CH]O1 + [H]	411.9
ethyl	CCC1CN(O)CCO1	CCC1CN(O)C[CH]O1 + [H]	406.1
formyl	O=CC1CN(O)CCO1	O=CC1CN(O)C[CH]O1 + [H]	406.0

substituent	molecule	product	bond dissociation enthalpy (kJ/mol)
carboxy	COC(C)CC(=O)O	CO[CH]CC(=O)O + [CH3]	363.6
tert-butyl	COC(C)CC(C)(C)C	CO[CH]CC(C)(C)C + [CH3]	352.2
chloro	COC(C)CCl	CO[CH]CCl + [CH3]	351.2
benzyl	COC(C)CCc1ccccc1	CO[CH]CCc1ccccc1 + [CH3]	362.1
bromo	COC(C)CBr	CO[CH]CBr + [CH3]	341.7
mercapto	COC(C)CS	CO[CH]CS + [CH3]	356.0
methyl	CCC(C)OC	CC[CH]OC + [CH3]	360.9
formyl	COC(C)CC=O	CO[CH]CC=O + [CH3]	358.9
cyclopropyl	COC(C)CC1CC1	CO[CH]CC1CC1 + [CH3]	362.0
isopropyl	COC(C)CC(C)C	CO[CH]CC(C)C + [CH3]	358.5
cyano	COC(C)CC#N	CO[CH]CC#N + [CH3]	365.9
aminomethyl	COC(C)CCN	CO[CH]CCN + [CH3]	357.4
ethyl	CCCC(C)OC	CCC[CH]OC + [CH3]	360.1
hydroxymethyl	COC(C)CCO	CO[CH]CCO + [CH3]	362.9
vinyl	C=CCC(C)OC	C=CC[CH]OC + [CH3]	361.1
methoxycarbonyl	COC(=O)CC(C)OC	CO[CH]CC(=O)OC + [CH3]	364.3
acetyl	COC(C)CC(C)=O	CO[CH]CC(C)=O + [CH3]	358.8
dimethylamino	COC(C)CN(C)C	CO[CH]CN(C)C + [CH3]	357.9
ethynyl	C#CCC(C)OC	C#CC[CH]OC + [CH3]	365.2
acetamido	COC(C)CNC(C)=O	CO[CH]CNC(C)=O + [CH3]	366.7